## Deprotonation enthalpies, computed (isolated molecules, 298.15 K, ±0.5 kcal/mol)

### CSc1coc(S(C)(=O)=O)n1

| ion formed | atom | deprotonation enthalpy (kcal/mol) |
| --- | --- | --- |
| [CH2-]S(=O)(=O)c1nc(SC)co1 | C | 353.8 |

### CN(C)CC(O)CS

| ion formed | atom | deprotonation enthalpy (kcal/mol) |
| --- | --- | --- |
| CN(C)CC(O)C[S-] | S | 345.4 |

### FC(F)C1CCCCN1

| ion formed | atom | deprotonation enthalpy (kcal/mol) |
| --- | --- | --- |
| FC(F)C1CCCC[N-]1 | N | 380.4 |

### CCC=O (propanal)

| ion formed | atom | deprotonation enthalpy (kcal/mol) |
| --- | --- | --- |
| C[CH-]C=O | C | 366.8 |

### CC(=O)OC(CC#N)CS(C)=O

| ion formed | atom | deprotonation enthalpy (kcal/mol) |
| --- | --- | --- |
| [CH2-]C(=O)OC(CC#N)CS(C)=O | C | 354.2 |
| CC(=O)OC([CH-]S(C)=O)CC#N | C | 359.1 |
| [CH2-]S(=O)CC(CC#N)OC(C)=O | C | 363.3 |

### CC(=O)N=C[Si](C)(C)C

| ion formed | atom | deprotonation enthalpy (kcal/mol) |
| --- | --- | --- |
| [CH2-]C(=O)N=C[Si](C)(C)C | C | 360.6 |

### CC(=O)NC1CC(C(C)=O)C(=O)O1

| ion formed | atom | deprotonation enthalpy (kcal/mol) |
| --- | --- | --- |
| CC(=O)NC1C[C-](C(C)=O)C(=O)O1 | C | 334.5 |
| [CH2-]C(=O)C1CC(NC(C)=O)OC1=O | C | 342.6 |
| CC(=O)[N-]C1CC(C(C)=O)C(=O)O1 | N | 344.3 |
| [CH2-]C(=O)NC1CC(C(C)=O)C(=O)O1 | C | 362.4 |

### C#Cc1nnc(COC(=O)NC2CCCSC2)n1C#N

| ion formed | atom | deprotonation enthalpy (kcal/mol) |
| --- | --- | --- |
| C#Cc1nnc(COC(=O)[N-]C2CCCSC2)n1C#N | N | 343.0 |
| [C-]#Cc1nnc(COC(=O)NC2CCCSC2)n1C#N | C | 348.3 |

### CC(=O)OC(F)Cc1ccccc1

| ion formed | atom | deprotonation enthalpy (kcal/mol) |
| --- | --- | --- |
| [CH2-]C(=O)OC(F)Cc1ccccc1 | C | 361.4 |